Bonds broken and formed (calculated, isolated molecules, 298.15 K, bond dissociation enthalpies in kJ/mol, ±2 kJ/mol):

Sc1nc(C2CC2)co1 + hydrogen ([H][H]) → cyclopropane (C1CC1) + Sc1ncco1: ΔH -22 kJ/mol
  broken: C-C in Sc1nc(C2CC2)co1 497, H-H in hydrogen ([H][H]) 435
  formed: C-H in cyclopropane (C1CC1) 455, C-H in Sc1ncco1 499